## Computed proton affinities of O=CCNC[N+](=O)[O-] (gas phase, 298.15 K, machine-learned potential, ±0.5 kcal/mol)

| ion formed | atom | proton affinity (kcal/mol) |
| --- | --- | --- |
| O=CC[NH2+]C[N+](=O)[O-] | N | 200.4 |